Electron affinities of radicals, calculated (isolated molecules, 298.15 K, ±0.5 kcal/mol):

radical: anion; electron affinity (kcal/mol)
C=CC1=N[N]C=C1: C=Cc1cc[n-]n1; 65.4
[O]Cn1cc(C(=O)c2cccc(C#Cc3ccccn3)c2)nn1: O=C(c1cccc(C#Cc2ccccn2)c1)c1cn(C[O-])nn1; 80.5
[C]#CCOC(=O)COS(C)(=O)=O: [C-]#CCOC(=O)COS(C)(=O)=O; 83.2
C#CCOC(=O)[CH]OS(C)(=O)=O: C#CCOC(=O)[CH-]OS(C)(=O)=O; 60.1
C#CCOC(=O)COS([CH2])(=O)=O: C#CCOC(=O)COS([CH2-])(=O)=O; 59.1
CCC1=CC(C2CC2)=N[N]1: CCc1cc(C2CC2)n[n-]1; 59.5